Torsional profiles of C[Si](C)(C)C1=C[C@@H](c2ccc(Cl)cc2)C1, computed (isolated molecules, the rest relaxed at each angle, atoms numbered as in the SMILES, hydrogens last, ±0.1 kcal/mol)

C1-Si2-C5-C6 angle (degrees): torsional energy (kcal/mol)
-150: 0.5
-120: 0.0
-90: 0.5
-60: 1.1
-30: 0.5
0: 0.0
30: 0.5
60: 1.1
90: 0.5
120: 0.0
150: 0.4
180: 1.1